**Proton affinities (computed, isolated molecules, 298.15 K, from a machine-learned potential, ±2 kJ/mol)**

**COCOC(=O)C(O)F**

ion formed,atom,proton affinity (kJ/mol)
COCOC(=[OH+])C(O)F,O,801.1
C[OH+]COC(=O)C(O)F,O,774.8
COC[OH+]C(=O)C(O)F,O,721.2

**COCOC(=O)C(O)O**

ion formed,atom,proton affinity (kJ/mol)
COCOC(=[OH+])C(O)O,O,833.8
C[OH+]COC(=O)C(O)O,O,798.3
COC[OH+]C(=O)C(O)O,O,749.2

**COCOC(=O)C(O)S**

ion formed,atom,proton affinity (kJ/mol)
COCOC(=[OH+])C(O)S,O,835.1
C[OH+]COC(=O)C(O)S,O,803.1
COCOC(=O)C(O)[SH2+],S,777.8
COC[OH+]C(=O)C(O)S,O,752.4

**CSC(O)C(=O)OCS**

ion formed,atom,proton affinity (kJ/mol)
CSC(O)C(=[OH+])OCS,O,832.4
C[SH+]C(O)C(=O)OCS,S,824.1
CSC([OH2+])C(=O)OCS,O,802.6
CSC(O)C(=O)OC[SH2+],S,764.9
CSC(O)C(=O)[OH+]CS,O,756.8

**CSCOC(=O)C(C)O**

ion formed,atom,proton affinity (kJ/mol)
CSCOC(=[OH+])C(C)O,O,852.5
C[SH+]COC(=O)C(C)O,S,810.5
CSC[OH+]C(=O)C(C)O,O,780.8

**CSCOC(=O)C(O)O**

ion formed,atom,proton affinity (kJ/mol)
CSCOC(=[OH+])C(O)O,O,832.1
C[SH+]COC(=O)C(O)O,S,817.6

**N#CC(O)C(=O)OCF**

ion formed,atom,proton affinity (kJ/mol)
[NH+]#CC(O)C(=O)OCF,N,760.3
N#CC(O)C(=[OH+])OCF,O,751.9
N#CC(O)C(=O)[OH+]CF,O,674.9

**N#CC(O)C(=O)OCN**

ion formed,atom,proton affinity (kJ/mol)
N#CC(O)C(=O)OC[NH3+],N,836.0
[NH+]#CC(O)C(=O)OCN,N,778.7

**N#CC(O)C(=O)OCO**

ion formed,atom,proton affinity (kJ/mol)
N#CC(O)C(=[OH+])OCO,O,777.7
[NH+]#CC(O)C(=O)OCO,N,768.9
N#CC(O)C(=O)[OH+]CO,O,700.0

**N#CCOC(=O)C(O)F**

ion formed,atom,proton affinity (kJ/mol)
N#CCOC(=[OH+])C(O)F,O,753.3
[NH+]#CCOC(=O)C(O)F,N,752.8
N#CCOC(=O)C([OH2+])F,O,705.9
N#CC[OH+]C(=O)C(O)F,O,672.7

**N#CCOC(=O)C(O)O**

ion formed,atom,proton affinity (kJ/mol)
N#CCOC(=[OH+])C(O)O,O,777.9
[NH+]#CCOC(=O)C(O)O,N,769.9
N#CCOC(=O)C(O)[OH2+],O,753.4
N#CC[OH+]C(=O)C(O)O,O,700.5

**NCC(O)C(=O)OCF**

ion formed,atom,proton affinity (kJ/mol)
[NH3+]CC(O)C(=O)OCF,N,925.5